**Geometry (calculated, gas phase, Å, at the energy minimum)**

C[Si](C)(C)[C@H]1CC[C@H](F)C[C@@H](Br)CN1, C10H21BrFNSi:

35
C[Si](C)(C)[C@H]1CC[C@H](F)C[C@@H](Br)CN1 C10H21BrFNSi
C -2.705 1.996 -0.182
Si -1.463 1.328 1.046
C -2.235 -0.056 2.035
C -0.893 2.695 2.184
C 0.014 0.643 0.080
C 1.160 0.207 0.996
C 2.332 -0.456 0.275
C 2.109 -1.897 -0.196
F 3.202 -2.651 0.272
C 2.099 -2.110 -1.702
C 0.797 -1.853 -2.441
Br -0.474 -3.310 -2.109
C 0.113 -0.530 -2.130
N -0.401 -0.469 -0.775
H -3.581 2.395 0.331
H -2.274 2.800 -0.780
H -3.053 1.222 -0.868
H -1.545 -0.434 2.791
H -2.519 -0.897 1.400
H -3.134 0.289 2.549
H -0.402 3.495 1.628
H -0.191 2.326 2.932
H -1.742 3.130 2.712
H 0.382 1.474 -0.544
H 0.780 -0.488 1.751
H 1.535 1.083 1.533
H 2.655 0.170 -0.562
H 3.176 -0.506 0.964
H 1.223 -2.329 0.265
H 2.402 -3.140 -1.887
H 2.862 -1.465 -2.148
H 0.982 -1.923 -3.511
H 0.856 0.260 -2.273
H -0.676 -0.366 -2.869
H -1.394 -0.635 -0.768

Rotational constants (GHz): 0.621, 0.273, 0.219

C[Si](C)(C)[C@H]1CC[C@@H](F)C[C@H](Br)CN1, C10H21BrFNSi:

35
C[Si](C)(C)[C@H]1CC[C@@H](F)C[C@H](Br)CN1 C10H21BrFNSi
C 0.329 2.965 1.931
Si 1.042 1.413 1.174
C 1.988 1.843 -0.378
C 2.208 0.600 2.392
C -0.389 0.209 0.863
C -1.377 0.685 -0.213
C -0.975 0.442 -1.672
C -1.394 -0.893 -2.279
F -1.468 -0.679 -3.664
C -0.449 -2.070 -2.090
C -0.686 -2.934 -0.863
Br -2.271 -4.066 -1.110
C -0.874 -2.169 0.439
N 0.136 -1.123 0.549
H 1.121 3.685 2.147
H -0.187 2.749 2.868
H -0.382 3.452 1.263
H 2.853 2.458 -0.122
H 2.352 0.947 -0.882
H 1.379 2.407 -1.086
H 2.735 -0.245 1.946
H 1.679 0.243 3.278
H 2.966 1.311 2.727
H -0.955 0.198 1.813
H -1.536 1.756 -0.069
H -2.361 0.234 -0.050
H 0.098 0.572 -1.812
H -1.474 1.195 -2.284
H -2.407 -1.156 -1.962
H -0.537 -2.701 -2.973
H 0.576 -1.699 -2.042
H 0.128 -3.649 -0.773
H -1.868 -1.723 0.442
H -0.848 -2.868 1.277
H 0.844 -1.388 1.217

Rotational constants (GHz): 0.811, 0.220, 0.193

C=C[C@H](N/C=C/O)OC(C)=O, C7H11NO3:

22
C=C[C@H](N/C=C/O)OC(C)=O C7H11NO3
C -1.238 1.266 2.959
C -0.986 0.334 2.044
C -0.584 0.683 0.647
N -1.378 0.002 -0.318
C -1.093 0.313 -1.666
C -0.769 -0.600 -2.582
O -0.601 -0.363 -3.919
O 0.866 0.487 0.462
C 1.319 -0.772 0.448
C 2.787 -0.813 0.143
O 0.630 -1.746 0.645
H -1.528 1.001 3.965
H -1.161 2.319 2.724
H -1.059 -0.720 2.279
H -0.674 1.756 0.486
H -1.360 -0.995 -0.150
H -1.193 1.361 -1.929
H -0.638 -1.645 -2.338
H -0.764 0.567 -4.092
H 3.326 -0.166 0.832
H 3.144 -1.833 0.224
H 2.953 -0.438 -0.865

Rotational constants (GHz): 1.391, 0.762, 0.561